# Computed electron affinities of radicals (gas phase, 298.15 K, machine-learned potential, ±0.5 kcal/mol)

| radical | anion | electron affinity (kcal/mol) |
| --- | --- | --- |
| N#C[CH]C1C=CC=C1 | N#C[CH-]C1C=CC=C1 | 36.2 |